A relaxed molecule: computed positions (Å); atoms in the order of the SMILES, hydrogens last

CC(=O)O/N=C/N(C)C

Angles: C1–C2–O3 125°, C1–C2–O4 118°, O3–C2–O4 117°, C2–O4–N5 114°, O4–N5–C6 107°, N5–C6–N7 122°, C6–N7–C8 118°, C6–N7–C9 118°, C8–N7–C9 116°

atom  x (Å)   y (Å)   z (Å)
C1    -1.098  -0.988  2.821
C2    -2.218  -0.427  1.997
O3    -3.367  -0.381  2.340
O4    -1.914  0.073   0.769
N5    -0.531  -0.025  0.430
C6    -0.391  0.519   -0.727
N7    0.831   0.685   -1.296
C8    1.970   0.089   -0.631
C9    0.897   0.755   -2.741
H10   -0.617  -1.809  2.296
H11   -1.520  -1.329  3.760
H12   -0.338  -0.231  2.992
H13   -1.243  0.898   -1.283
H14   1.940   0.334   0.426
H15   2.880   0.488   -1.073
H16   1.970   -1.001  -0.730
H17   0.009   1.253   -3.122
H18   0.966   -0.237  -3.197
H19   1.771   1.335   -3.033